**Calculated proton affinities (isolated molecules, 298.15 K, machine-learned potential, ±1.9 kJ/mol)**

OCCc1csnn1

ion formed      atom  proton affinity (kJ/mol)
OCCc1csn[nH+]1  N     912
OCCc1cs[nH+]n1  N     869

C=CC(SC#N)c1ccc([N+](=O)[O-])cc1

ion formed                            atom  proton affinity (kJ/mol)
C=CC(SC#[NH+])c1ccc([N+](=O)[O-])cc1  N     804
C=CC([SH+]C#N)c1ccc([N+](=O)[O-])cc1  S     708

CC(C)(CS)S(C)(=O)=O

ion formed               atom  proton affinity (kJ/mol)
CC(C)(CS)S(C)(=O)=[OH+]  O     848

C=CCN1C=CCC1

ion formed        atom  proton affinity (kJ/mol)
C=CC[NH+]1C=CCC1  N     942

O=Cc1nc(O)cs1

ion formed          atom  proton affinity (kJ/mol)
O=Cc1[nH+]c(O)cs1   N     865
Oc1csc(C=[OH+])n1   O     831
O=Cc1nc([OH2+])cs1  O     695